# Torsional energies (calculated, gas phase, the rest relaxed at each angle, atoms numbered as in the SMILES, hydrogens last, ±0.1 kcal/mol)

## N#CC[C@@H]1C=CC2=CC=C[C@@H]21

C2-C3-C4-C5 angle (degrees): relative energy (kcal/mol)
0: 4.7
15: 4.2
30: 2.9
45: 1.7
60: 1.5
75: 2.8
90: 4.9
105: 6.9
120: 7.7
135: 6.6
150: 4.1
165: 1.5
180: 0.1
195: 0.3
210: 1.6
225: 3.1
240: 3.6
255: 3.0
270: 1.7
285: 0.4
300: 0.0
315: 0.7
330: 2.3
345: 3.9

## C[C@@](N)(C#N)c1cccs1

C1-C2-C6-C7 angle (degrees): relative energy (kcal/mol)
0: 1.1
15: 1.1
30: 1.1
45: 1.4
60: 1.6
75: 1.5
90: 1.2
105: 1.1
120: 1.0
135: 1.1
150: 1.3
165: 1.6
180: 1.5
195: 0.9
210: 0.3
225: 0.0
240: 0.0
255: 0.1
270: 0.3
285: 0.6
300: 1.0
315: 1.2
330: 1.3
345: 1.2